**Calculated bond dissociation enthalpies of Cc1ccc(COCOCC(N)=O)cc1 (gas phase, 298.15 K, machine-learned potential, ±0.03 eV)**

| bond | radicals formed | bond dissociation enthalpy (eV) |
| --- | --- | --- |
| N-H | Cc1ccc(COCOCC([NH])=O)cc1 + hydrogen atom ([H]) | 4.963 |
| C-H | Cc1c[c]c(COCOCC(N)=O)cc1 + hydrogen atom ([H]) | 4.890 |
| C-H | Cc1[c]cc(COCOCC(N)=O)cc1 + hydrogen atom ([H]) | 4.878 |
| C-C | methyl radical ([CH3]) + NC(=O)COCOCc1cc[c]cc1 | 4.459 |
| C-C | Cc1cc[c]cc1 + [CH2]OCOCC(N)=O | 4.374 |
| C-N | Cc1ccc(COCOC[C]=O)cc1 + amino radical ([NH2]) | 4.340 |
| C-H | Cc1ccc(CO[CH]OCC(N)=O)cc1 + hydrogen atom ([H]) | 4.211 |
| C-H | [CH2]c1ccc(COCOCC(N)=O)cc1 + hydrogen atom ([H]) | 3.915 |
| C-O | Cc1ccc(C[O])cc1 + [CH2]OCC(N)=O | 3.868 |
| C-O | [CH2]OCc1ccc(C)cc1 + NC(=O)C[O] | 3.836 |
| C-H | Cc1ccc(COCO[CH]C(N)=O)cc1 + hydrogen atom ([H]) | 3.830 |
| C-C | [CH2]OCOCc1ccc(C)cc1 + N[C]=O | 3.676 |
| C-H | Cc1ccc([CH]OCOCC(N)=O)cc1 + hydrogen atom ([H]) | 3.632 |
| C-O | Cc1ccc(COC[O])cc1 + [CH2]C(N)=O | 3.539 |
| C-O | [CH2]c1ccc(C)cc1 + NC(=O)COC[O] | 3.149 |